Bond strengths of CCc1ccccc1Cc1ccccc1 (calculated, isolated molecules, 298.15 K, ±3 kJ/mol)

{"bond": "C-H", "radicals_formed": "CCc1ccccc1Cc1cc[c]cc1 + [H] (hydrogen atom)", "bond_dissociation_enthalpy_kj_per_mol": 472}
{"bond": "C-H", "radicals_formed": "CCc1ccccc1Cc1[c]cccc1 + [H] (hydrogen atom)", "bond_dissociation_enthalpy_kj_per_mol": 472}
{"bond": "C-H", "radicals_formed": "CCc1cc[c]cc1Cc1ccccc1 + [H] (hydrogen atom)", "bond_dissociation_enthalpy_kj_per_mol": 472}
{"bond": "C-H", "radicals_formed": "CCc1c[c]ccc1Cc1ccccc1 + [H] (hydrogen atom)", "bond_dissociation_enthalpy_kj_per_mol": 471}
{"bond": "C-H", "radicals_formed": "CCc1ccccc1Cc1c[c]ccc1 + [H] (hydrogen atom)", "bond_dissociation_enthalpy_kj_per_mol": 470}
{"bond": "C-H", "radicals_formed": "CCc1[c]cccc1Cc1ccccc1 + [H] (hydrogen atom)", "bond_dissociation_enthalpy_kj_per_mol": 469}
{"bond": "C-H", "radicals_formed": "CCc1ccc[c]c1Cc1ccccc1 + [H] (hydrogen atom)", "bond_dissociation_enthalpy_kj_per_mol": 469}
{"bond": "C-C", "radicals_formed": "[CH2]C (ethyl radical) + [c]1ccccc1Cc1ccccc1", "bond_dissociation_enthalpy_kj_per_mol": 429}
{"bond": "C-H", "radicals_formed": "[CH2]Cc1ccccc1Cc1ccccc1 + [H] (hydrogen atom)", "bond_dissociation_enthalpy_kj_per_mol": 424}
{"bond": "C-C", "radicals_formed": "[CH2]c1ccccc1CC + [c]1ccccc1 (phenyl radical)", "bond_dissociation_enthalpy_kj_per_mol": 382}
{"bond": "C-C", "radicals_formed": "CCc1[c]cccc1 + [CH2]c1ccccc1 (benzyl radical)", "bond_dissociation_enthalpy_kj_per_mol": 380}
{"bond": "C-H", "radicals_formed": "C[CH]c1ccccc1Cc1ccccc1 + [H] (hydrogen atom)", "bond_dissociation_enthalpy_kj_per_mol": 370}
{"bond": "C-H", "radicals_formed": "CCc1ccccc1[CH]c1ccccc1 + [H] (hydrogen atom)", "bond_dissociation_enthalpy_kj_per_mol": 352}
{"bond": "C-C", "radicals_formed": "[CH3] (methyl radical) + [CH2]c1ccccc1Cc1ccccc1", "bond_dissociation_enthalpy_kj_per_mol": 325}